# Isomers of C5H7NO2S (computed, gas phase, 298.15 K, from a machine-learned potential, ±0.19 kcal/mol)

isomer: enthalpy above the lowest of these (kcal/mol)
- O=[N+]([O-])/C=C(/S)C1CC1: 2.9
- O=[N+]([O-])/C=C(\S)C1CC1: 0.0